**Reaction energies, calculated (gas phase, 298.15 K, from a machine-learned potential, ±2 kJ/mol)**

reaction,ΔH (kJ/mol),Gibbs energy of reaction (kJ/mol)
CS(=O)(=O)OCC(N)=O + O = CS(=O)(=O)OCC(=O)O + N,12.3,13.0
CS(=O)(=O)OCC1CC1 + ClCl = CS(=O)(=O)OCC1CC1Cl + Cl,-113.4,-112.6
CS(=O)(=O)OCCC#N + ClCl = N#CCCOS(=O)(=O)CCl + Cl,-91.5,-90.0
CS(=O)(=O)OCCCO + ClCl = O=S(=O)(CCl)OCCCO + Cl,-88.6,-86.7
CS(=O)(=O)OCF + ClCl = O=S(=O)(CCl)OCF + Cl,-86.5,-84.2
CS(=O)(=O)OCS + O = CS(=O)(=O)O + OCS,3.8,0.1
CS(=O)(=O)OC[SiH3] + ClCl = CS(=O)(=O)OC([SiH3])Cl + Cl,-122.4,-116.7
C#CCCO[N+](=O)[O-] + C = C#CC + CCO[N+](=O)[O-],1.9,-3.2